# Deprotonation enthalpy by substituent, calculated (gas phase, 298.15 K, ±0.5 kcal/mol)

{"substituent": "carbamoyl", "molecule": "C#CN1CCC(C(N)=O)CC1=O", "product": "C#CN1CC[C-](C(N)=O)CC1=O", "deprotonation_enthalpy_kcal_per_mol": 362.0}
{"substituent": "methoxycarbonyl", "molecule": "C#CN1CCC(C(=O)OC)CC1=O", "product": "C#CN1CC[C-](C(=O)OC)CC1=O", "deprotonation_enthalpy_kcal_per_mol": 357.8}
{"substituent": "acetyl", "molecule": "C#CN1CCC(C(C)=O)CC1=O", "product": "C#CN1CC[C-](C(C)=O)CC1=O", "deprotonation_enthalpy_kcal_per_mol": 354.2}
{"substituent": "formyl", "molecule": "C#CN1CCC(C=O)CC1=O", "product": "C#CN1CC[C-](C=O)CC1=O", "deprotonation_enthalpy_kcal_per_mol": 349.6}
{"substituent": "cyano", "molecule": "C#CN1CCC(C#N)CC1=O", "product": "C#CN1CC[C-](C#N)CC1=O", "deprotonation_enthalpy_kcal_per_mol": 359.3}
{"substituent": "methylsulfonyl", "molecule": "C#CN1CCC(S(C)(=O)=O)CC1=O", "product": "C#CN1CC[C-](S(C)(=O)=O)CC1=O", "deprotonation_enthalpy_kcal_per_mol": 355.0}
{"substituent": "nitro", "molecule": "C#CN1CCC([N+](=O)[O-])CC1=O", "product": "C#CN1CC[C-]([N+](=O)[O-])CC1=O", "deprotonation_enthalpy_kcal_per_mol": 343.6}
{"substituent": "carboxy", "molecule": "C#CN1CCC(C(=O)O)CC1=O", "product": "C#CN1CC[C-](C(=O)O)CC1=O", "deprotonation_enthalpy_kcal_per_mol": 354.8}

{"substituent": "cyano", "molecule": "CSCCCC#N", "product": "CSCC[CH-]C#N", "deprotonation_enthalpy_kcal_per_mol": 370.2}
{"substituent": "formyl", "molecule": "CSCCCC=O", "product": "CSCC[CH-]C=O", "deprotonation_enthalpy_kcal_per_mol": 358.7}
{"substituent": "carboxy", "molecule": "CSCCCC(=O)O", "product": "CSCC[CH-]C(=O)O", "deprotonation_enthalpy_kcal_per_mol": 363.7}
{"substituent": "carbamoyl", "molecule": "CSCCCC(N)=O", "product": "CSCC[CH-]C(N)=O", "deprotonation_enthalpy_kcal_per_mol": 369.8}
{"substituent": "methylsulfonyl", "molecule": "CSCCCS(C)(=O)=O", "product": "CSCC[CH-]S(C)(=O)=O", "deprotonation_enthalpy_kcal_per_mol": 363.8}
{"substituent": "acetyl", "molecule": "CSCCCC(C)=O", "product": "CSCC[CH-]C(C)=O", "deprotonation_enthalpy_kcal_per_mol": 362.0}
{"substituent": "nitro", "molecule": "CSCCC[N+](=O)[O-]", "product": "CSCC[CH-][N+](=O)[O-]", "deprotonation_enthalpy_kcal_per_mol": 349.9}
{"substituent": "methoxycarbonyl", "molecule": "COC(=O)CCCSC", "product": "COC(=O)[CH-]CCSC", "deprotonation_enthalpy_kcal_per_mol": 366.9}
{"substituent": "peroxycarboxy", "molecule": "CSCCCC(=O)OO", "product": "CSCC[CH-]C(=O)OO", "deprotonation_enthalpy_kcal_per_mol": 354.9}
{"substituent": "azidocarbonyl", "molecule": "CSCCCC(=O)N=[N+]=[N-]", "product": "CSCC[CH-]C(=O)N=[N+]=[N-]", "deprotonation_enthalpy_kcal_per_mol": 351.9}

{"substituent": "carboxymethyl", "molecule": "C[Si](C)(C)CC(=O)CCC(=O)O", "product": "C[Si](C)(C)[CH-]C(=O)CCC(=O)O", "deprotonation_enthalpy_kcal_per_mol": 336.8}
{"substituent": "carbamoyl", "molecule": "C[Si](C)(C)CC(=O)CC(N)=O", "product": "C[Si](C)(C)[CH-]C(=O)CC(N)=O", "deprotonation_enthalpy_kcal_per_mol": 344.8}
{"substituent": "cyanomethyl", "molecule": "C[Si](C)(C)CC(=O)CCC#N", "product": "C[Si](C)(C)[CH-]C(=O)CCC#N", "deprotonation_enthalpy_kcal_per_mol": 347.2}
{"substituent": "H", "molecule": "CC(=O)C[Si](C)(C)C", "product": "CC(=O)[CH-][Si](C)(C)C", "deprotonation_enthalpy_kcal_per_mol": 357.7}
{"substituent": "ethyl", "molecule": "CCCC(=O)C[Si](C)(C)C", "product": "CCCC(=O)[CH-][Si](C)(C)C", "deprotonation_enthalpy_kcal_per_mol": 356.8}
{"substituent": "4-chlorophenyl", "molecule": "C[Si](C)(C)CC(=O)Cc1ccc(Cl)cc1", "product": "C[Si](C)(C)[CH-]C(=O)Cc1ccc(Cl)cc1", "deprotonation_enthalpy_kcal_per_mol": 349.9}
{"substituent": "2-thienyl", "molecule": "C[Si](C)(C)CC(=O)Cc1cccs1", "product": "C[Si](C)(C)[CH-]C(=O)Cc1cccs1", "deprotonation_enthalpy_kcal_per_mol": 352.3}